Bond dissociation enthalpy by substituent, calculated (isolated molecules, 298.15 K, machine-learned potential, ±0.6 kcal/mol)

| substituent | molecule | product | bond dissociation enthalpy (kcal/mol) |
| --- | --- | --- | --- |
| methoxycarbonyl | COC(=O)CC(=O)c1cccc(C(=O)OC)c1 | COC(=O)C[C]=O + COC(=O)c1c[c]ccc1 | 99.0 |
| carbamoyl | COC(=O)c1cccc(C(=O)CC(N)=O)c1 | COC(=O)c1c[c]ccc1 + NC(=O)C[C]=O | 99.2 |
| aminomethyl | COC(=O)c1cccc(C(=O)CCN)c1 | COC(=O)c1c[c]ccc1 + NCC[C]=O | 98.8 |
| cyano | COC(=O)c1cccc(C(=O)CC#N)c1 | COC(=O)c1c[c]ccc1 + N#CC[C]=O | 99.8 |
| H | COC(=O)c1cccc(C(C)=O)c1 | COC(=O)c1c[c]ccc1 + C[C]=O | 98.1 |
| bromo | COC(=O)c1cccc(C(=O)CBr)c1 | COC(=O)c1c[c]ccc1 + O=[C]CBr | 97.3 |
| acetamido | COC(=O)c1cccc(C(=O)CNC(C)=O)c1 | COC(=O)c1c[c]ccc1 + CC(=O)NC[C]=O | 101.0 |
| fluoro | COC(=O)c1cccc(C(=O)CF)c1 | COC(=O)c1c[c]ccc1 + O=[C]CF | 97.6 |
| chloro | COC(=O)c1cccc(C(=O)CCl)c1 | COC(=O)c1c[c]ccc1 + O=[C]CCl | 97.4 |
| hydroxy | COC(=O)c1cccc(C(=O)CO)c1 | COC(=O)c1c[c]ccc1 + O=[C]CO | 100.9 |
| methylsulfonyl | COC(=O)c1cccc(C(=O)CS(C)(=O)=O)c1 | COC(=O)c1c[c]ccc1 + CS(=O)(=O)C[C]=O | 100.9 |
| trifluoromethyl | COC(=O)c1cccc(C(=O)CC(F)(F)F)c1 | COC(=O)c1c[c]ccc1 + O=[C]CC(F)(F)F | 98.4 |
| hydroxymethyl | COC(=O)c1cccc(C(=O)CCO)c1 | COC(=O)c1c[c]ccc1 + O=[C]CCO | 99.4 |
| vinyl | C=CCC(=O)c1cccc(C(=O)OC)c1 | C=CC[C]=O + COC(=O)c1c[c]ccc1 | 97.9 |
| acetyl | COC(=O)c1cccc(C(=O)CC(C)=O)c1 | COC(=O)c1c[c]ccc1 + CC(=O)C[C]=O | 99.0 |
| ethynyl | C#CCC(=O)c1cccc(C(=O)OC)c1 | C#CC[C]=O + COC(=O)c1c[c]ccc1 | 98.9 |
| ethyl | CCCC(=O)c1cccc(C(=O)OC)c1 | CCC[C]=O + COC(=O)c1c[c]ccc1 | 98.2 |
| isopropyl | COC(=O)c1cccc(C(=O)CC(C)C)c1 | COC(=O)c1c[c]ccc1 + CC(C)C[C]=O | 98.1 |
| methoxy | COCC(=O)c1cccc(C(=O)OC)c1 | COC[C]=O + COC(=O)c1c[c]ccc1 | 97.1 |
| cyclopropyl | COC(=O)c1cccc(C(=O)CC2CC2)c1 | COC(=O)c1c[c]ccc1 + O=[C]CC1CC1 | 98.1 |
| formyl | COC(=O)c1cccc(C(=O)CC=O)c1 | COC(=O)c1c[c]ccc1 + O=[C]CC=O | 98.7 |
| tert-butyl | COC(=O)c1cccc(C(=O)CC(C)(C)C)c1 | COC(=O)c1c[c]ccc1 + CC(C)(C)C[C]=O | 97.0 |
| mercapto | COC(=O)c1cccc(C(=O)CS)c1 | COC(=O)c1c[c]ccc1 + O=[C]CS | 98.1 |
| amino | COC(=O)c1cccc(C(=O)CN)c1 | COC(=O)c1c[c]ccc1 + NC[C]=O | 97.6 |
| acetoxy | COC(=O)c1cccc(C(=O)COC(C)=O)c1 | COC(=O)c1c[c]ccc1 + CC(=O)OC[C]=O | 98.8 |
| nitro | COC(=O)c1cccc(C(=O)C[N+](=O)[O-])c1 | COC(=O)c1c[c]ccc1 + O=[C]C[N+](=O)[O-] | 99.5 |
| dimethylamino | COC(=O)c1cccc(C(=O)CN(C)C)c1 | COC(=O)c1c[c]ccc1 + CN(C)C[C]=O | 96.4 |
| methylthio | COC(=O)c1cccc(C(=O)CSC)c1 | COC(=O)c1c[c]ccc1 + CSC[C]=O | 98.6 |
| carboxy | COC(=O)c1cccc(C(=O)CC(=O)O)c1 | COC(=O)c1c[c]ccc1 + O=[C]CC(=O)O | 99.2 |
| methyl | CCC(=O)c1cccc(C(=O)OC)c1 | CC[C]=O + COC(=O)c1c[c]ccc1 | 98.3 |

| substituent | molecule | product | bond dissociation enthalpy (kcal/mol) |
| --- | --- | --- | --- |
| methoxymethyl | CCNC(=O)NCOC | CCNC(=O)[N]COC + [H] | 104.3 |
| cyclopropyl | CCNC(=O)NC1CC1 | CCNC(=O)[N]C1CC1 + [H] | 95.9 |
| 2-hydroxyethyl | CCNC(=O)NCCO | CCNC(=O)[N]CCO + [H] | 101.6 |
| formyl | CCNC(=O)NC=O | CCNC(=O)[N]C=O + [H] | 117.1 |
| ethyl | CCNC(=O)NCC | CC[N]C(=O)NCC + [H] | 101.2 |
| oxiranyl | CCNC(=O)NC1CO1 | CCNC(=O)[N]C1CO1 + [H] | 100.7 |
| carboxymethyl | CCNC(=O)NCC(=O)O | CCNC(=O)[N]CC(=O)O + [H] | 102.6 |
| allyl | C=CCNC(=O)NCC | C=CC[N]C(=O)NCC + [H] | 102.0 |
| isopropyl | CCNC(=O)NC(C)C | CCNC(=O)[N]C(C)C + [H] | 101.6 |
| H | CCNC(N)=O | CCNC([NH])=O + [H] | 107.2 |
| fluoromethyl | CCNC(=O)NCF | CCNC(=O)[N]CF + [H] | 104.1 |
| 4-aminophenyl | CCNC(=O)Nc1ccc(N)cc1 | CCNC(=O)[N]c1ccc(N)cc1 + [H] | 86.9 |
| 2-oxopropyl | CCNC(=O)NCC(C)=O | CCNC(=O)[N]CC(C)=O + [H] | 103.1 |
| carboxy | CCNC(=O)NC(=O)O | CCNC(=O)[N]C(=O)O + [H] | 115.5 |